Bonds broken and formed (computed, gas phase, 298.15 K, bond dissociation enthalpies in kJ/mol, ±2 kJ/mol)

CC(C)C1CCN(C(N)=O)CC1 + chlorine, ClCl -> NC(=O)Cl + CC(C)C1CCN(Cl)CC1; broken C-N in CC(C)C1CCN(C(N)=O)CC1 374, Cl-Cl in chlorine, ClCl 242; formed C-Cl in NC(=O)Cl 353, N-Cl in CC(C)C1CCN(Cl)CC1 249; ΔH 616 - 602 = 14 kJ/mol

CC(C)C1CCN(C)CC1 + hydrogen chloride, Cl -> CN1CCC(Cl)CC1 + propane, CCC; broken C-C in CC(C)C1CCN(C)CC1 360, Cl-H in hydrogen chloride, Cl 431; formed C-Cl in CN1CCC(Cl)CC1 360, C-H in propane, CCC 412; ΔH 791 - 772 = 19 kJ/mol